# Conformers, calculated (isolated molecules, atoms numbered as in the SMILES, hydrogens last, from a machine-learned potential, ±0.4 kJ/mol)

## Nc1ccc([C@H]2C[C@@H]2/C=C\Br)cc1

conformer: shape | ΔE (kJ/mol)
1: H14-N1-C2-C3 27°; C4-C5-C6-C7 150°; C7-C8-C9-C10 151° | 0.00
2: H14-N1-C2-C3 157°; C4-C5-C6-C7 -31°; C7-C8-C9-C10 148° | 0.20
3: H14-N1-C2-C3 -27°; C4-C5-C6-C7 -121°; C7-C8-C9-C10 153° | 1.51
4: H14-N1-C2-C3 -156°; C4-C5-C6-C7 -155°; C7-C8-C9-C10 68° | 12.90
5: H14-N1-C2-C3 -28°; C4-C5-C6-C7 -128°; C7-C8-C9-C10 -34° | 14.72

## Nc1cnccc1C1CC1

1: H11-N1-C2-C3 152°; C6-C7-C8-C9 -103° | 0.00
2: H11-N1-C2-C3 -17°; C6-C7-C8-C9 138° | 15.23

## FC(F)c1cc(/C=C/c2nccnc2Cl)ccn1

1: F1-C2-C4-C5 -72°; C5-C6-C7-C8 176°; C7-C8-C9-N10 1° | 0.00
2: F1-C2-C4-C5 42°; C5-C6-C7-C8 -3°; C7-C8-C9-N10 1° | 0.17
3: F1-C2-C4-C5 32°; C5-C6-C7-C8 -4°; C7-C8-C9-N10 -1° | 0.23

## FC(F)c1cc(/C=C\c2nccnc2Cl)ccn1

1: F1-C2-C4-C5 -57°; C5-C6-C7-C8 -41°; C7-C8-C9-N10 -36° | 0.00
2: F1-C2-C4-C5 58°; C5-C6-C7-C8 -140°; C7-C8-C9-N10 36° | 1.91
3: F1-C2-C4-C5 -70°; C5-C6-C7-C8 139°; C7-C8-C9-N10 -34° | 1.92
4: F1-C2-C4-C5 49°; C5-C6-C7-C8 -39°; C7-C8-C9-N10 123° | 2.32

## COC(=O)[C@H](O)/C=C/C(F)F

1: C1-O2-C3-O4 0°; O2-C3-C5-O6 -178°; C3-C5-O6-H16 -2°; C3-C5-C7-C8 118°; C7-C8-C9-F10 -123°; hydrogen bond O6-H···O4 2.04 Å | 0.00
2: C1-O2-C3-O4 0°; O2-C3-C5-O6 -177°; C3-C5-O6-H16 0°; C3-C5-C7-C8 -111°; C7-C8-C9-F10 124°; hydrogen bond O6-H···O4 2.04 Å | 5.05

## COC(=O)[C@H](O)/C=C\C(F)F

1: C1-O2-C3-O4 3°; O2-C3-C5-O6 -170°; C3-C5-O6-H16 -7°; C3-C5-C7-C8 -84°; C7-C8-C9-F10 -128°; hydrogen bond O6-H···O4 2.06 Å | 0.00
2: C1-O2-C3-O4 1°; O2-C3-C5-O6 -175°; C3-C5-O6-H16 -7°; C3-C5-C7-C8 116°; C7-C8-C9-F10 161°; hydrogen bond O6-H···O4 2.03 Å | 0.41
3: C1-O2-C3-O4 1°; O2-C3-C5-O6 -178°; C3-C5-O6-H16 0°; C3-C5-C7-C8 124°; C7-C8-C9-F10 136°; hydrogen bond O6-H···O4 2.01 Å | 0.61
4: C1-O2-C3-O4 0°; O2-C3-C5-O6 -178°; C3-C5-O6-H16 -1°; C3-C5-C7-C8 -107°; C7-C8-C9-F10 21°; hydrogen bond O6-H···O4 2.02 Å | 6.89